Computed conformers of C=CCC(=O)NCCF (isolated molecules, atoms numbered as in the SMILES, hydrogens last, ±0.004 eV)

conformer: shape | ΔE (eV)
- 1: C1-C2-C3-C4 -110°; C2-C3-C4-O5 -155°; C3-C4-N6-C7 173°; C4-N6-C7-C8 -81°; N6-C7-C8-F9 -64° | 0.000
- 2: C1-C2-C3-C4 125°; C2-C3-C4-O5 61°; C3-C4-N6-C7 174°; C4-N6-C7-C8 -86°; N6-C7-C8-F9 -63° | 0.033
- 3: C1-C2-C3-C4 126°; C2-C3-C4-O5 61°; C3-C4-N6-C7 -178°; C4-N6-C7-C8 85°; N6-C7-C8-F9 64° | 0.038
- 4: C1-C2-C3-C4 -120°; C2-C3-C4-O5 -88°; C3-C4-N6-C7 -171°; C4-N6-C7-C8 80°; N6-C7-C8-F9 64° | 0.039
- 5: C1-C2-C3-C4 -2°; C2-C3-C4-O5 111°; C3-C4-N6-C7 173°; C4-N6-C7-C8 -74°; N6-C7-C8-F9 -63° | 0.063